Reaction thermochemistry, computed (gas phase, 298.15 K, ±1.8 to 4 kJ/mol)

reaction: heat of reaction (kJ/mol)
- CNc1cc(CO)ccc1C(N)=O -> CNc1cc(C=O)ccc1C(N)=O + hydrogen, [H][H]: 60
- formaldehyde, C=O + CNc1cc(C)ccc1C(N)=O -> CNc1cc(C=O)ccc1C(N)=O + methane, C: -50
- CN=Cc1ccc(C(N)=O)c(NC)c1 + water, O -> CNc1cc(C=O)ccc1C(N)=O + methylamine, CN: 23
- NC(=O)c1ccc(C=O)cc1NCCl + hydrogen chloride, Cl -> CNc1cc(C=O)ccc1C(N)=O + chlorine, ClCl: 131
- CC(=O)CC(CCCBr)=NO -> C=CCC(CC(C)=O)=NO + hydrogen bromide, Br: 69
- C=CCC(CC(C)=O)NO -> C=CCC(CC(C)=O)=NO + hydrogen, [H][H]: 54
- C=CC(Cl)C(CC(C)=O)=NO + hydrogen chloride, Cl -> C=CCC(CC(C)=O)=NO + chlorine, ClCl: 117
- C=CCC(CC(C)=NC)=NO + water, O -> C=CCC(CC(C)=O)=NO + methylamine, CN: 2
- CCc1cc(SCCl)on1 + hydrogen chloride, Cl -> CCc1cc(SC)on1 + chlorine, ClCl: 109
- CCc1noc(SC)c1[N+](=O)[O-] + water, O -> CCc1cc(SC)on1 + nitric acid, O[N+](=O)[O-]: 119
- CCc1cc(S(C)=O)on1 + water, O -> CCc1cc(SC)on1 + hydrogen peroxide, OO: 195
- CCc1noc(SC)c1Cl + hydrogen chloride, Cl -> CCc1cc(SC)on1 + chlorine, ClCl: 109
- ClC1(C2CN(c3ccccc3)CCO2)CC1 + hydrogen chloride, Cl -> c1ccc(N2CCOC(C3CC3)C2)cc1 + chlorine, ClCl: 124
- ClC1COC(C2CC2)CN1c1ccccc1 + hydrogen chloride, Cl -> c1ccc(N2CCOC(C3CC3)C2)cc1 + chlorine, ClCl: 141
- O=[N+]([O-])c1ccc(N2CCOC(C3CC3)C2)cc1 + water, O -> c1ccc(N2CCOC(C3CC3)C2)cc1 + nitric acid, O[N+](=O)[O-]: 135
- CC(C)C1CN(c2ccccc2)CCO1 -> c1ccc(N2CCOC(C3CC3)C2)cc1 + hydrogen, [H][H]: 156
- ONCC(F)(F)F -> ON=CC(F)(F)F + hydrogen, [H][H]: 82
- CC=NO + fluoroform, FC(F)F -> ON=CC(F)(F)F + methane, C: 1
- C=NO + CC(F)(F)F -> ON=CC(F)(F)F + methane, C: 15
- ClCO[SiH2]Cl + hydrogen chloride, Cl -> CO[SiH2]Cl + chlorine, ClCl: 128